Reaction thermochemistry, calculated (gas phase, 298.15 K, from a machine-learned potential, ±0.8 kcal/mol)

reaction,type,heat of reaction (kcal/mol)
CC(=O)c1cc([N+](=O)[O-])nc(C(=O)O)n1 + O (water) = CC(O)(O)c1cc([N+](=O)[O-])nc(C(=O)O)n1,hydration of the carbonyl group,-5.9
CC(=O)c1cc([N+](=O)[O-])nc(C(=O)O)n1 + CO (methanol) = COC(C)(O)c1cc([N+](=O)[O-])nc(C(=O)O)n1,addition of methanol to the carbonyl group,-9.1
CC(=O)c1nc(C=O)cc(CO)n1 + NO (hydroxylamine) = CC(=NO)c1nc(C=O)cc(CO)n1 + O (water),oxime formation,-13.3
CC(=O)c1nc(C=O)cc(CO)n1 + ClCl (chlorine) = O=Cc1cc(CO)nc(C(=O)CCl)n1 + Cl (hydrogen chloride),chlorination of a saturated carbon,-23.8